**Computed reaction energies (isolated molecules, 298.15 K, ±0.04 eV)**

reaction	type	ΔH (eV)	Gibbs energy of reaction (eV)
CC(=O)CC1CCC=CC1c1ccc(C)cc1 + C#N (hydrogen cyanide) = Cc1ccc(C2C=CCCC2CC(C)(O)C#N)cc1	addition of hydrogen cyanide to the carbonyl group	-0.369	0.161